Computed reaction energies (gas phase, 298.15 K, ±0.7 kcal/mol)

{"reaction": "O=C(Cc1ccccc1)C(O)S + nitric acid, O[N+](=O)[O-] → O=C(Cc1ccccc1[N+](=O)[O-])C(O)S + water, O", "type": "nitration of the aromatic ring with nitric acid", "reaction_enthalpy_kcal_per_mol": -29.0, "gibbs_energy_of_reaction_kcal_per_mol": -27.0}
{"reaction": "O=C(Cc1ccccc1)C(O)S + nitric acid, O[N+](=O)[O-] → O=C(Cc1cccc([N+](=O)[O-])c1)C(O)S + water, O", "type": "nitration of the aromatic ring with nitric acid", "reaction_enthalpy_kcal_per_mol": -29.6, "gibbs_energy_of_reaction_kcal_per_mol": -27.9}
{"reaction": "O=C(Cc1ccccc1)C(O)S + hydrogen, [H][H] → OC(S)C(O)Cc1ccccc1", "type": "hydrogenation of the C=O bond", "reaction_enthalpy_kcal_per_mol": -16.0, "gibbs_energy_of_reaction_kcal_per_mol": -6.8}
{"reaction": "O=C(Cc1ccccc1)C(O)S + hydroxylamine, NO → ON=C(Cc1ccccc1)C(O)S + water, O", "type": "oxime formation", "reaction_enthalpy_kcal_per_mol": -9.4, "gibbs_energy_of_reaction_kcal_per_mol": -7.8}
{"reaction": "O=C(O)CC(=O)C(O)CC(=O)O + methanol, CO → COC(=O)CC(O)C(=O)CC(=O)O + water, O", "type": "esterification with methanol", "reaction_enthalpy_kcal_per_mol": -5.2, "gibbs_energy_of_reaction_kcal_per_mol": -3.9}
{"reaction": "O=C(O)CC(=O)C(O)CC(=O)O + hydroxylamine, NO → O=C(O)CC(=NO)C(O)CC(=O)O + water, O", "type": "oxime formation", "reaction_enthalpy_kcal_per_mol": -10.7, "gibbs_energy_of_reaction_kcal_per_mol": -9.4}
{"reaction": "O=C(O)CC(=O)C(O)CC(=O)O → CC(O)C(=O)CC(=O)O + carbon dioxide, O=C=O", "type": "loss of carbon dioxide", "reaction_enthalpy_kcal_per_mol": -5.6, "gibbs_energy_of_reaction_kcal_per_mol": -16.5}
{"reaction": "O=C(O)CC(=O)C(O)CC(=O)O + hydrogen cyanide, C#N → N#CC(O)(CC(=O)O)C(O)CC(=O)O", "type": "addition of hydrogen cyanide to the carbonyl group", "reaction_enthalpy_kcal_per_mol": -9.7, "gibbs_energy_of_reaction_kcal_per_mol": 1.7}
{"reaction": "O=C(O)CC(=O)C(O)Cl + methanol, CO → COC(=O)CC(=O)C(O)Cl + water, O", "type": "esterification with methanol", "reaction_enthalpy_kcal_per_mol": -5.5, "gibbs_energy_of_reaction_kcal_per_mol": -4.2}
{"reaction": "O=C(O)CC(=O)C(O)Cl + water, O → O=C(O)CC(=O)C(O)O + hydrogen chloride, Cl", "type": "exchange of chlorine for hydroxyl", "reaction_enthalpy_kcal_per_mol": 0.2, "gibbs_energy_of_reaction_kcal_per_mol": 1.1}
{"reaction": "O=C(O)CC(=O)C(O)Cl + hydroxylamine, NO → O=C(O)CC(=NO)C(O)Cl + water, O", "type": "oxime formation", "reaction_enthalpy_kcal_per_mol": -12.0, "gibbs_energy_of_reaction_kcal_per_mol": -10.0}
{"reaction": "O=C(O)CC(=O)C(O)Cl + methane, C → CC(O)Cl + O=CCC(=O)O", "type": "exchange of groups with methane", "reaction_enthalpy_kcal_per_mol": 7.5, "gibbs_energy_of_reaction_kcal_per_mol": 4.5}
{"reaction": "O=C(O)CC(=O)C(O)Oc1ccccc1 + methanol, CO → COC(=O)CC(=O)C(O)Oc1ccccc1 + water, O", "type": "esterification with methanol", "reaction_enthalpy_kcal_per_mol": -6.2, "gibbs_energy_of_reaction_kcal_per_mol": -4.6}
{"reaction": "O=C(O)CC(=O)C(O)Oc1ccccc1 + methane, C → CC(=O)C(O)Oc1ccccc1 + acetic acid, CC(=O)O", "type": "exchange of groups with methane", "reaction_enthalpy_kcal_per_mol": -0.7, "gibbs_energy_of_reaction_kcal_per_mol": -4.1}
{"reaction": "O=C(O)CC(=O)C(O)Oc1ccccc1 → CC(=O)C(O)Oc1ccccc1 + carbon dioxide, O=C=O", "type": "loss of carbon dioxide", "reaction_enthalpy_kcal_per_mol": -9.8, "gibbs_energy_of_reaction_kcal_per_mol": -21.2}
{"reaction": "O=C(O)CC(=O)C(O)Oc1ccccc1 + methane, C → CC(=O)CC(=O)O + OCOc1ccccc1", "type": "exchange of groups with methane", "reaction_enthalpy_kcal_per_mol": 5.0, "gibbs_energy_of_reaction_kcal_per_mol": 1.8}
{"reaction": "O=C(O)CCC(=O)C(O)CC(=O)O → CCC(=O)C(O)CC(=O)O + carbon dioxide, O=C=O", "type": "loss of carbon dioxide", "reaction_enthalpy_kcal_per_mol": -6.6, "gibbs_energy_of_reaction_kcal_per_mol": -17.4}
{"reaction": "O=C(O)CCC(=O)C(O)CC(=O)O + methylamine, CN → CNC(=O)CCC(=O)C(O)CC(=O)O + water, O", "type": "condensation of the acid with methylamine", "reaction_enthalpy_kcal_per_mol": -8.1, "gibbs_energy_of_reaction_kcal_per_mol": -6.9}
{"reaction": "O=C(O)CCC(=O)C(O)CC(=O)O + methane, C → propionic acid, CCC(=O)O + O=C(O)CCC(=O)CO", "type": "exchange of groups with methane", "reaction_enthalpy_kcal_per_mol": 4.6, "gibbs_energy_of_reaction_kcal_per_mol": 1.5}
{"reaction": "O=C(O)CCC(=O)C(O)CC(=O)O → CC(O)C(=O)CCC(=O)O + carbon dioxide, O=C=O", "type": "loss of carbon dioxide", "reaction_enthalpy_kcal_per_mol": -7.9, "gibbs_energy_of_reaction_kcal_per_mol": -18.8}
{"reaction": "O=CC(O)C(=O)CF + hydrogen, [H][H] → O=CC(O)C(O)CF", "type": "hydrogenation of the C=O bond", "reaction_enthalpy_kcal_per_mol": -20.9, "gibbs_energy_of_reaction_kcal_per_mol": -11.9}
{"reaction": "O=CC(O)C(=O)CF + methylamine, CN → CN=C(CF)C(O)C=O + water, O", "type": "imine formation with methylamine", "reaction_enthalpy_kcal_per_mol": -2.7, "gibbs_energy_of_reaction_kcal_per_mol": -1.6}
{"reaction": "O=CC(O)C(=O)CF + hydrogen cyanide, C#N → N#CC(O)(CF)C(O)C=O", "type": "addition of hydrogen cyanide to the carbonyl group", "reaction_enthalpy_kcal_per_mol": -13.1, "gibbs_energy_of_reaction_kcal_per_mol": -1.9}
{"reaction": "O=CC(O)C(=O)CF + methane, C → CC(=O)C(O)C=O + fluoromethane, CF", "type": "exchange of groups with methane", "reaction_enthalpy_kcal_per_mol": 0.1, "gibbs_energy_of_reaction_kcal_per_mol": -1.6}